## Computed oxidation of the sulfur atom with hydrogen peroxide with OO by substituent (isolated molecules, 298.15 K, ±0.6 kcal/mol)

substituent,molecule,product,reaction enthalpy (kcal/mol)
carbamoyl,C#CCSCC(N)=O,C#CCS(=O)CC(N)=O + O,-53.8
mercapto,C#CCSCS,C#CCS(=O)CS + O,-53.3
amino,C#CCSCN,C#CCS(=O)CN + O,-53.2
methyl,C#CCSCC,C#CCS(=O)CC + O,-52.7
cyclopropyl,C#CCSCC1CC1,C#CCS(=O)CC1CC1 + O,-52.2
benzyl,C#CCSCCc1ccccc1,C#CCS(=O)CCc1ccccc1 + O,-51.9
isopropyl,C#CCSCC(C)C,C#CCS(=O)CC(C)C + O,-51.6
cyano,C#CCSCC#N,C#CCS(=O)CC#N + O,-50.4
bromo,C#CCSCBr,C#CCS(=O)CBr + O,-49.6
methylsulfonyl,C#CCSCS(C)(=O)=O,C#CCS(=O)CS(C)(=O)=O + O,-49.5
acetoxy,C#CCSCOC(C)=O,C#CCS(=O)COC(C)=O + O,-49.0
nitro,C#CCSC[N+](=O)[O-],C#CCS(=O)C[N+](=O)[O-] + O,-47.3